## Enthalpies of homolysis, calculated (gas phase, 298.15 K, ±2 kJ/mol)

### CCc1cscc1N(C)C

bond: radicals formed, enthalpy of homolysis (kJ/mol)
- C-H: CCc1cs[c]c1N(C)C + [H], 491
- C-H: CCc1[c]scc1N(C)C + [H], 490
- C-C: [CH2]C + CN(C)c1[c]csc1, 430
- C-H: [CH2]Cc1cscc1N(C)C + [H], 423
- C-N: CCc1[c]csc1 + C[N]C, 399
- C-H: [CH2]N(C)c1cscc1CC + [H], 385
- C-H: C[CH]c1cscc1N(C)C + [H], 362
- C-C: [CH3] + [CH2]c1cscc1N(C)C, 322
- C-N: CCc1cscc1[N]C + [CH3], 275

### CCc1cscc1NC(C)=O

- C-H: CCc1cs[c]c1NC(C)=O + [H], 495
- C-H: CCc1[c]scc1NC(C)=O + [H], 492
- C-N: CCc1[c]csc1 + CC([NH])=O, 469
- C-C: [CH2]C + CC(=O)Nc1[c]csc1, 441
- C-H: [CH2]Cc1cscc1NC(C)=O + [H], 422
- C-H: [CH2]C(=O)Nc1cscc1CC + [H], 409
- N-H: CCc1cscc1[N]C(C)=O + [H], 389
- C-C: CCc1cscc1N[C]=O + [CH3], 370
- C-H: C[CH]c1cscc1NC(C)=O + [H], 366
- C-N: CCc1cscc1[NH] + C[C]=O, 339
- C-C: [CH3] + [CH2]c1cscc1NC(C)=O, 325